Relaxed molecules: calculated positions (Å); atoms in the order of the SMILES, hydrogens last

**CS(=O)(=O)CC(=O)Cc1ccncc1**

25
CS(=O)(=O)CC(=O)Cc1ccncc1
C -0.748 -3.627 1.166
S 0.217 -2.753 -0.021
O -0.568 -2.589 -1.213
O 1.512 -3.354 -0.090
C 0.416 -1.131 0.700
C -0.909 -0.392 0.733
O -1.657 -0.526 1.675
C -1.237 0.480 -0.458
C -0.240 1.601 -0.586
C -0.210 2.635 0.346
C 0.748 3.633 0.217
N 1.660 3.666 -0.760
C 1.624 2.672 -1.649
C 0.706 1.628 -1.605
H -0.172 -3.727 2.082
H -1.679 -3.096 1.340
H -0.934 -4.603 0.724
H 1.154 -0.648 0.061
H 0.813 -1.258 1.705
H -2.245 0.864 -0.316
H -1.210 -0.153 -1.347
H -0.920 2.666 1.161
H 0.787 4.445 0.930
H 2.364 2.712 -2.437
H 0.729 0.852 -2.359

**CS[C@H](F)COc1ccccc1**

23
CS[C@H](F)COc1ccccc1
C -2.844 3.584 -1.769
S -2.614 1.797 -1.736
C -1.063 1.760 -0.840
F -0.057 2.368 -1.572
C -0.678 0.328 -0.563
O 0.412 0.365 0.332
C 0.962 -0.831 0.690
C 2.056 -0.753 1.552
C 2.682 -1.913 1.977
C 2.228 -3.160 1.547
C 1.141 -3.227 0.691
C 0.497 -2.068 0.255
H -2.927 3.979 -0.759
H -3.772 3.770 -2.303
H -2.022 4.059 -2.295
H -1.154 2.321 0.090
H -0.397 -0.154 -1.503
H -1.526 -0.201 -0.123
H 2.397 0.221 1.871
H 3.529 -1.845 2.644
H 2.720 -4.063 1.877
H 0.780 -4.187 0.348
H -0.346 -2.147 -0.412

**C#CCCO/C=C\[S@](C)=O**

20
C#CCCO/C=C\[S@](C)=O
C 0.094 1.281 4.581
C 0.206 0.739 3.511
C 0.316 0.137 2.186
C -0.050 1.145 1.104
O 0.056 0.560 -0.189
C -0.982 -0.240 -0.531
C -0.852 -1.183 -1.463
S 0.710 -1.617 -2.186
C 0.756 -0.289 -3.399
O 0.479 -2.875 -2.933
H 0.002 1.742 5.533
H 1.332 -0.217 2.014
H -0.346 -0.729 2.116
H -1.065 1.520 1.258
H 0.638 1.985 1.114
H -1.927 -0.034 -0.040
H -1.686 -1.787 -1.791
H 0.771 0.662 -2.870
H 1.667 -0.420 -3.976
H -0.119 -0.376 -4.039

**CC(=O)N[C@H](Br)CCCl**

18
CC(=O)N[C@H](Br)CCCl
C 1.240 -2.068 1.099
C 0.628 -0.987 1.946
O 0.656 -0.991 3.157
N -0.020 0.037 1.277
C 0.085 0.308 -0.099
Br 1.816 1.231 -0.546
C -1.062 1.175 -0.578
C -1.073 1.435 -2.068
Cl -1.200 -0.093 -2.987
H 2.023 -1.657 0.463
H 0.489 -2.531 0.458
H 1.660 -2.817 1.762
H -0.286 0.798 1.884
H 0.157 -0.607 -0.673
H -1.027 2.137 -0.061
H -1.985 0.669 -0.291
H -0.164 1.926 -2.399
H -1.935 2.035 -2.344

**O=C(/C=C/c1ccncc1)CCO**

24
O=C(/C=C/c1ccncc1)CCO
O 0.374 -2.811 1.336
C 0.153 -1.986 0.464
C 0.260 -0.550 0.789
C 0.020 0.438 -0.084
C 0.111 1.872 0.197
C 0.472 2.393 1.442
C 0.541 3.768 1.602
N 0.282 4.650 0.630
C -0.065 4.149 -0.555
C -0.162 2.788 -0.817
C -0.236 -2.416 -0.934
C -0.228 -3.927 -1.083
O -1.203 -4.546 -0.270
H 0.547 -0.351 1.814
H -0.269 0.185 -1.098
H 0.697 1.749 2.279
H 0.820 4.187 2.559
H -0.273 4.870 -1.335
H -0.447 2.445 -1.804
H -1.235 -2.030 -1.152
H 0.449 -1.959 -1.652
H 0.770 -4.312 -0.856
H -0.466 -4.193 -2.110
H -0.913 -4.410 0.637

**C#CCCC#CBr**

12
C#CCCC#CBr
C -1.925 -2.405 0.096
C -1.081 -1.577 0.326
C -0.068 -0.553 0.568
C -0.014 0.463 -0.583
C 0.995 1.492 -0.347
C 1.837 2.325 -0.121
Br 3.085 3.573 0.193
H -2.667 -3.139 -0.096
H -0.285 -0.032 1.500
H 0.909 -1.021 0.684
H 0.204 -0.057 -1.516
H -0.992 0.930 -0.699